Computed tautomeric equilibria (gas phase, 298.15 K, from a machine-learned potential, ±0.5 kcal/mol)

tautomer A: tautomer B; ΔH (A to B) (kcal/mol); ΔG (A to B) (kcal/mol); B at equilibrium (%)
- CN(C)C1C=C(O)N(CO)CC1: CN(C)C1CCN(CO)C(=O)C1; -23.0; -23.0; >99
- CN(C)C1C=C(O)N(Cc2ccccc2)CC1: CN(C)C1CCN(Cc2ccccc2)C(=O)C1; -24.0; -24.6; >99
- CN(C)C1C=C(O)N(F)CC1: CN(C)C1CCN(F)C(=O)C1; -15.1; -15.2; >99